# Conformers of COCNc1cccc(C(N)=O)c1 (computed, gas phase, atoms numbered as in the SMILES, hydrogens last, ±0.1 kcal/mol)

{"conformer": "1", "shape": "C1-O2-C3-N4 -65°; O2-C3-N4-C5 -82°; C3-N4-C5-C6 22°; C8-C9-C10-N11 18°; C9-C10-N11-H23 20°", "energy_above_the_lowest_kcal_per_mol": 0.00}
{"conformer": "2", "shape": "C1-O2-C3-N4 -62°; O2-C3-N4-C5 -59°; C3-N4-C5-C6 173°; C8-C9-C10-N11 -159°; C9-C10-N11-H23 172°", "energy_above_the_lowest_kcal_per_mol": 0.20}
{"conformer": "3", "shape": "C1-O2-C3-N4 -63°; O2-C3-N4-C5 -60°; C3-N4-C5-C6 170°; C8-C9-C10-N11 -19°; C9-C10-N11-H23 -172°", "energy_above_the_lowest_kcal_per_mol": 0.63}
{"conformer": "4", "shape": "C1-O2-C3-N4 -62°; O2-C3-N4-C5 -60°; C3-N4-C5-C6 176°; C8-C9-C10-N11 161°; C9-C10-N11-H23 -20°", "energy_above_the_lowest_kcal_per_mol": 0.65}
{"conformer": "5", "shape": "C1-O2-C3-N4 64°; O2-C3-N4-C5 81°; C3-N4-C5-C6 163°; C8-C9-C10-N11 21°; C9-C10-N11-H23 22°", "energy_above_the_lowest_kcal_per_mol": 0.79}